Distorted molecules, calculated positions (Å) and forces (kJ/mol/Å, ±0.9). Atoms in the order of the SMILES, hydrogens last

**C=C[C@H](S/C=C/B(O)O)N(C)C**

Energy above the relaxed shape: 653.4 kJ/mol

atom x y z Fx Fy Fz
C1 -0.438 -2.018 -1.960 107.7 64.4 -40.0
C2 0.643 -1.120 -2.028 -508.3 -652.1 733.2
C3 1.462 -0.940 -0.802 -200.0 8.2 117.0
S4 0.574 -1.309 0.908 138.9 -57.4 -30.9
C5 -0.891 -0.403 0.896 816.9 -43.1 -1450.5
C6 -1.528 -0.363 1.873 -1112.8 273.1 1068.9
B7 -3.032 0.380 1.940 693.3 -19.9 -960.2
O8 -3.279 1.059 0.654 119.7 -211.1 244.0
O9 -3.520 0.505 3.043 -917.8 324.0 593.5
N10 2.081 0.227 -0.854 145.8 818.1 -266.4
C11 1.260 1.489 -1.004 -436.8 -476.9 410.1
C12 3.241 0.629 -0.109 -266.8 -276.4 421.2
H13 -0.962 -2.227 -2.939 40.4 10.3 136.7
H14 -0.750 -2.584 -0.984 62.0 133.4 -202.1
H15 0.902 -0.794 -2.871 216.7 292.1 -617.3
H16 2.198 -1.591 -0.514 176.3 -245.9 -40.8
H17 -0.990 -0.054 -0.235 -92.2 -37.8 264.2
H18 -1.139 -0.662 2.795 44.2 -84.2 129.6
H19 -4.119 1.447 0.604 -174.2 91.6 -19.3
H20 -4.586 1.056 2.836 443.2 -221.5 136.1
H21 0.314 1.352 -1.554 57.1 -37.3 -13.6
H22 0.817 1.691 0.097 75.3 -39.2 -174.1
H23 1.573 2.402 -1.221 286.0 320.3 -152.0
H24 3.869 -0.232 -0.172 112.7 -19.6 38.1
H25 2.802 0.706 1.062 149.8 -8.9 -228.0
H26 3.713 1.547 -0.299 22.5 95.8 -97.2

**CO/C=C(\C1CC1)[N+](=O)[O-]**

Energy above the relaxed shape: 1147.8 kJ/mol

atom x y z Fx Fy Fz
C1 2.702 0.418 -1.421 4.1 265.3 -270.6
O2 1.729 0.114 -0.531 -516.8 -167.5 67.4
C3 0.161 -0.339 -1.145 1715.0 512.6 -934.2
C4 -0.718 -0.529 -0.378 -308.1 -54.1 969.6
C5 -0.622 -0.429 1.233 -783.9 -1235.0 -877.9
C6 0.068 0.453 1.753 434.6 1028.3 1058.3
C7 -1.591 0.533 1.723 -58.2 -235.6 450.5
N8 -1.648 -1.011 -1.183 -889.4 -712.5 2232.6
O9 -1.875 -0.950 -2.179 -146.7 349.1 -2533.4
O10 -2.721 -1.689 -0.542 317.0 106.2 174.3
H11 3.460 0.866 -0.713 25.1 -133.5 -125.4
H12 2.866 -0.406 -2.223 62.3 116.7 160.0
H13 2.454 1.420 -2.059 21.2 -197.8 95.7
H14 0.424 -0.254 -2.367 -143.7 -60.5 357.3
H15 -0.654 -1.480 1.596 -6.4 81.4 -27.4
H16 0.403 1.312 1.250 109.7 60.5 -17.3
H17 0.191 0.398 3.127 48.0 8.7 -455.1
H18 -2.103 -0.022 2.768 115.9 240.6 -315.7
H19 -2.161 1.140 1.057 0.3 27.0 -8.7

**C=CC(CB(O)O)(OC)OC**

Energy above the relaxed shape: 39.9 kJ/mol

atom x y z Fx Fy Fz
C1 0.065 2.343 1.292 -37.6 -24.4 44.9
C2 0.190 1.551 0.228 -23.6 -94.7 100.4
C3 -0.054 0.042 0.278 84.2 -15.2 -14.6
C4 1.287 -0.727 -0.038 -157.7 19.3 -53.6
B5 1.934 -0.364 -1.464 19.4 -65.3 193.8
O6 1.177 -0.197 -2.531 -14.6 49.4 -181.0
O7 3.286 -0.333 -1.568 -30.8 -26.3 177.5
O8 -0.931 -0.340 -0.794 -13.8 62.0 30.1
C9 -2.206 0.286 -0.704 -170.5 -235.4 67.8
O10 -0.615 -0.268 1.552 36.9 -77.5 -125.2
C11 -0.838 -1.703 1.743 27.0 176.0 -76.6
H12 -0.277 1.945 2.268 31.3 30.8 -82.5
H13 0.252 3.402 1.204 8.4 5.4 7.7
H14 0.531 1.911 -0.718 9.4 26.2 -45.0
H15 1.918 -0.527 0.787 87.8 10.9 72.6
H16 1.053 -1.811 -0.042 12.8 45.2 -4.2
H17 0.244 -0.182 -2.346 -55.9 -15.8 33.8
H18 3.565 -0.180 -2.436 61.8 33.1 -184.7
H19 -2.792 -0.049 -1.587 56.7 46.3 34.9
H20 -2.773 -0.174 0.183 75.7 87.2 -97.4
H21 -2.194 1.352 -0.604 25.4 53.5 -3.9
H22 0.089 -2.183 1.971 46.5 -38.3 16.7
H23 -1.307 -2.145 0.871 -4.6 -3.7 -9.3
H24 -1.491 -1.685 2.566 -74.1 -48.8 97.9

**FC(F)/C=C\[C@H]1C[C@H]1CCl**

Energy above the relaxed shape: 884.7 kJ/mol

atom x y z Fx Fy Fz
F1 2.571 -1.038 0.695 404.2 -703.3 -330.8
C2 1.988 -0.293 1.437 -110.1 936.7 333.1
F3 2.766 0.082 2.683 -97.9 -132.6 -227.3
C4 0.660 -0.486 1.886 -761.5 -158.8 -36.4
C5 -0.594 -0.003 1.290 1352.0 190.5 -381.6
C6 -0.290 1.074 0.018 -545.8 -84.1 514.0
C7 0.498 0.831 -1.056 31.1 -150.9 -500.3
C8 -0.968 0.628 -1.582 1970.8 -1379.8 1425.3
C9 -1.392 -0.808 -1.343 82.3 -362.3 -498.1
Cl10 -3.048 -1.260 -0.897 -77.1 72.1 58.6
H11 2.002 0.622 0.824 -14.4 82.8 113.6
H12 0.442 -1.314 2.544 43.2 4.8 73.9
H13 -1.517 0.042 1.451 -707.0 -71.4 228.9
H14 -0.718 2.020 0.400 96.7 -13.3 -91.6
H15 0.836 1.659 -1.604 144.5 83.6 -33.3
H16 0.958 -0.164 -1.232 39.9 112.3 50.0
H17 -1.611 0.981 -1.878 -1866.2 1284.2 -932.3
H18 -0.829 -1.708 -0.821 -21.4 262.9 -101.1
H19 -1.447 -1.153 -2.625 36.6 26.9 335.4

**N#C/C=N\C(=O)CC1CC1**

Energy above the relaxed shape: 32.0 kJ/mol

atom x y z Fx Fy Fz
N1 -2.596 0.376 1.859 3.9 4.7 -3.8
C2 -2.009 1.166 1.249 -3.7 -5.3 4.3
C3 -1.252 2.178 0.540 -0.1 -1.9 -0.7
N4 -0.697 2.004 -0.588 1.7 -1.5 -2.7
C5 -0.851 0.771 -1.278 -8.0 4.3 10.5
O6 -1.903 0.477 -1.786 4.9 0.3 -0.8
C7 0.417 -0.036 -1.373 -58.4 -52.8 -105.7
C8 0.986 -0.386 -0.069 221.1 463.9 236.1
C9 0.385 -1.327 0.873 -82.0 -96.5 13.3
C10 1.709 -1.618 0.222 24.8 -118.5 -34.9
H11 -1.164 3.136 1.036 0.2 1.6 0.6
H12 0.156 -0.968 -1.871 -15.1 6.2 -32.3
H13 1.118 0.509 -2.009 6.8 -4.4 13.0
H14 1.466 0.559 0.469 -98.9 -185.6 -111.0
H15 0.367 -1.141 1.934 -0.9 20.1 -6.2
H16 -0.487 -1.836 0.488 0.3 -27.2 14.8
H17 1.723 -2.326 -0.593 1.3 -26.2 13.4
H18 2.590 -1.624 0.845 2.1 18.7 -7.8

**O=C[C@H](/C=C\C(F)(F)F)c1cccs1**

Energy above the relaxed shape: 191.5 kJ/mol

atom x y z Fx Fy Fz
O1 -3.095 -0.767 -0.831 -160.4 -16.9 -217.8
C2 -2.329 -0.685 0.048 247.1 67.0 288.7
C3 -0.944 0.053 0.001 48.4 -39.8 -56.9
C4 -0.706 0.688 -1.397 21.3 -129.3 167.2
C5 -0.220 1.895 -1.641 -68.5 -34.6 247.5
C6 -0.027 2.887 -0.525 640.8 -114.1 -314.1
F7 0.571 4.064 -1.140 -157.9 -193.6 185.4
F8 -1.023 3.081 0.146 -462.5 232.2 242.8
F9 0.903 2.411 0.413 -19.9 73.6 -122.5
C10 0.157 -0.961 0.408 -95.3 -42.7 -94.5
C11 1.072 -0.920 1.455 -234.0 196.5 -217.7
C12 1.927 -1.937 1.426 344.1 -579.5 66.6
C13 1.633 -3.001 0.426 -154.8 699.1 281.5
S14 0.313 -2.456 -0.510 24.0 62.4 73.6
H15 -2.513 -1.132 1.062 1.5 6.5 -42.9
H16 -0.892 0.806 0.786 -37.4 -2.8 4.8
H17 -0.849 -0.044 -2.163 -14.9 3.8 -66.5
H18 -0.099 2.250 -2.584 54.3 85.4 -244.6
H19 1.166 -0.039 2.013 8.9 85.0 95.9
H20 2.758 -2.083 2.272 -178.5 23.4 -215.8
H21 2.101 -3.861 0.357 193.6 -381.6 -60.7

**COc1ccc([C@H]2O[C@@H]2C(N)=O)cc1**

Energy above the relaxed shape: 271.1 kJ/mol

atom x y z Fx Fy Fz
C1 0.196 2.227 4.122 -161.7 606.8 4.4
O2 -0.361 1.129 3.706 -66.6 -455.0 -164.2
C3 -0.032 0.658 2.438 -115.9 226.3 82.7
C4 0.617 1.484 1.504 -38.5 -236.8 -97.2
C5 0.771 0.987 0.176 70.8 185.0 178.9
C6 0.241 -0.229 -0.130 -67.9 -111.0 -394.8
C7 0.346 -0.692 -1.671 6.9 -161.4 474.5
O8 0.293 -2.248 -1.677 -7.4 249.8 -237.9
C9 -0.663 -1.371 -2.432 -315.1 -88.8 682.4
C10 -0.760 -1.191 -3.789 140.1 -113.5 -813.0
N11 0.370 -1.773 -4.523 -493.6 417.5 294.0
O12 -1.669 -0.661 -4.440 98.8 -35.2 185.0
C13 -0.482 -0.994 0.765 -47.7 86.0 182.2
C14 -0.704 -0.480 2.090 172.3 -152.5 -346.4
H15 1.241 2.354 3.975 103.6 -23.9 14.0
H16 -0.326 3.149 3.506 130.3 -143.3 120.7
H17 -0.152 2.418 5.144 58.9 -16.8 -11.5
H18 0.947 2.432 1.781 61.8 120.3 28.3
H19 1.356 1.618 -0.512 -54.3 -55.7 9.9
H20 1.171 -0.260 -2.147 108.5 31.1 -91.9
H21 -1.701 -1.458 -1.896 179.8 38.8 -116.8
H22 0.268 -1.699 -5.464 28.3 -36.8 -274.9
H23 0.865 -2.297 -3.937 298.1 -291.2 163.6
H24 -0.892 -1.956 0.489 1.2 10.3 -10.6
H25 -1.185 -1.127 2.742 -90.9 -50.3 138.7

**C#C[C@H]1C=CC2=CC=C[C@H]21**

Energy above the relaxed shape: 279.9 kJ/mol

atom x y z Fx Fy Fz
C1 1.657 -2.217 -0.694 1742.0 -977.4 100.8
C2 0.719 -1.681 -0.786 -1521.9 753.2 -149.9
C3 -0.603 -1.074 -0.865 15.1 255.2 80.6
C4 -1.472 -1.331 0.370 0.9 -502.8 -478.4
C5 -1.430 -0.440 1.240 -39.8 511.9 757.0
C6 -0.598 0.740 0.922 -369.1 -555.4 -496.5
C7 0.276 1.550 1.311 410.4 363.9 411.2
C8 1.193 2.002 0.217 -132.4 69.7 472.2
C9 0.803 1.455 -0.842 -301.7 -453.8 -397.6
C10 -0.441 0.488 -0.632 39.2 304.4 14.2
H11 2.663 -2.798 -0.726 -255.3 154.5 26.6
H12 -1.174 -1.251 -1.778 46.8 -27.9 -4.1
H13 -2.005 -2.276 0.360 -2.9 17.0 52.5
H14 -1.871 -0.467 2.295 25.1 -36.9 -165.2
H15 0.441 1.780 2.393 -1.7 3.6 -100.5
H16 1.912 2.719 0.323 166.7 153.0 30.5
H17 1.176 1.577 -1.788 96.7 41.8 -205.3
H18 -1.302 1.032 -1.148 81.9 -74.2 51.9